Geometry (computed, gas phase, Å, at the energy minimum):

29
C8H19NSi
C -0.026 0.159 3.485
H -2.508 0.549 3.221
H 0.361 1.186 3.516
H -1.030 1.976 -2.712
H 0.687 -1.835 -3.349
H -0.673 0.012 4.347
H 1.854 1.864 -1.651
H 2.289 0.723 -2.926
C 1.899 0.805 -1.910
Si 0.197 0.029 -1.793
H -2.709 0.169 1.509
C -0.559 0.227 -0.113
H -0.557 0.874 -4.005
C 1.225 -0.946 1.188
H 2.617 0.331 -1.240
H -0.668 -2.238 -2.292
C -0.089 -0.220 1.076
C -2.041 0.617 2.241
H -1.496 0.774 -0.100
N -0.789 -0.103 2.276
H -1.936 0.487 -2.977
H 1.115 -1.854 1.780
C 0.314 -1.765 -2.326
H 1.590 -1.224 0.205
H 0.810 -0.527 3.574
H -1.910 1.677 1.988
H 1.987 -0.325 1.660
C -0.936 0.924 -2.983
H 0.982 -2.347 -1.690
SMILES: C/C(=C\[Si](C)(C)C)N(C)C